Geometry and vibrations, calculated (isolated molecules, Å, at the energy minimum)

CN[C@H]1CC[C@]2([P@@](C)[C@@](C)(COC(C)C)C(C)C)[C@@H]([C@H]1F)[C@H]2O, C18H35FNO2P:

58
C18H35FNO2P
C -5.152 0.146 -2.788
N -3.990 -0.532 -3.349
C -2.800 -0.386 -2.534
C -1.746 -1.434 -3.017
C -0.324 -1.409 -2.341
C -0.274 -0.141 -1.501
P -0.921 -0.217 0.244
C -1.644 -1.925 0.273
C 0.650 -0.576 1.296
C 1.689 -1.382 0.516
C 1.265 0.738 1.813
O 2.258 1.249 0.925
C 3.114 2.223 1.540
C 3.663 3.089 0.427
C 4.219 1.533 2.317
C 0.194 -1.379 2.556
C 1.350 -1.899 3.416
C -0.785 -0.603 3.438
C -0.795 0.920 -2.480
C -2.262 1.090 -2.425
F -2.700 1.834 -3.526
C 0.455 1.210 -1.770
O 0.458 2.154 -0.769
H -6.000 0.014 -3.456
H -5.006 1.218 -2.623
H -5.403 -0.318 -1.834
H -3.800 -0.153 -4.269
H -3.102 -0.644 -1.519
H -2.214 -2.409 -2.886
H -1.635 -1.306 -4.097
H -0.145 -2.319 -1.770
H 0.441 -1.370 -3.120
H -2.350 -2.056 -0.541
H -2.198 -2.043 1.203
H -0.904 -2.721 0.204
H 1.917 -0.914 -0.439
H 1.323 -2.393 0.327
H 2.623 -1.460 1.072
H 1.740 0.552 2.777
H 0.490 1.497 1.959
H 2.505 2.835 2.215
H 2.860 3.589 -0.113
H 4.226 2.475 -0.276
H 4.331 3.846 0.834
H 3.822 0.870 3.084
H 4.853 2.271 2.807
H 4.832 0.944 1.636
H -0.317 -2.270 2.194
H 0.939 -2.466 4.251
H 2.010 -2.562 2.861
H 1.954 -1.098 3.842
H -1.633 -0.217 2.873
H -1.167 -1.251 4.228
H -0.297 0.245 3.921
H -0.552 0.592 -3.487
H -2.634 1.586 -1.531
H 1.349 1.184 -2.389
H 1.222 1.953 -0.197

Frequencies (harmonic, cm-1): 18, 40, 43, 54, 62, 82, 94, 108, 122, 139, 152, 157, 169, 196, 203, 213, 220, 228, 242, 245, 257, 257, 273, 277, 285, 297, 298, 304, 336, 348, 366, 370, 376, 383, 384, 403, 433, 459, 477, 480, 485, 517, 538, 564, 598, 629, 656, 673, 697, 773, 776, 792, 828, 839, 840, 860, 885, 894, 904, 919, 932, 934, 935, 942, 950, 960, 967, 972, 1002, 1009, 1028, 1038, 1059, 1088, 1101, 1106, 1117, 1122, 1133, 1149, 1158, 1167, 1179, 1181, 1186, 1199, 1207, 1215, 1217, 1224, 1228, 1258, 1285, 1306, 1316, 1322, 1324, 1335, 1348, 1354, 1355, 1371, 1374, 1377, 1382, 1387, 1406, 1406, 1413, 1422, 1425, 1446, 1459, 1460, 1481, 1482, 1490, 1491, 1492, 1494, 1496, 1498, 1500, 1503, 1505, 1506, 1514, 1516, 1517, 1523, 1526, 1531, 1554, 3001, 3007, 3014, 3027, 3030, 3032, 3037, 3040, 3041, 3043, 3045, 3074, 3076, 3076, 3080, 3083, 3087, 3094, 3098, 3099, 3104, 3110, 3114, 3115, 3119, 3119, 3120, 3123, 3126, 3128, 3131, 3135, 3166, 3504, 3521
Zero-point energy: 1358 kJ/mol
Entropy at 298.15 K (vibrations below 60 cm^-1 counted as 60): 718.5 J/(mol K)
Rotational constants (GHz): 0.388, 0.154, 0.127

CN[C@H]1CC[C@H]2C[C@H](C(C)(C)C)C[C@H]2[C@@H]1C(=O)[C@H]1CCCNC1, C20H36N2O:

59
C20H36N2O
C 1.264 -2.686 -3.331
N 1.178 -1.237 -3.189
C 1.759 -0.720 -1.950
C 2.430 0.632 -2.238
C 2.375 1.605 -1.061
C 2.548 0.902 0.281
C 2.312 1.864 1.453
C 0.807 1.772 1.716
C 0.278 2.464 2.985
C -1.225 2.204 3.103
C 0.502 3.972 2.861
C 0.966 1.969 4.256
C 0.562 0.264 1.609
C 1.488 -0.222 0.475
C 0.731 -0.540 -0.817
C -0.130 -1.780 -0.634
O 0.245 -2.714 0.047
C -1.475 -1.788 -1.327
C -2.092 -3.178 -1.403
C -3.468 -3.114 -2.057
C -4.362 -2.118 -1.325
N -3.772 -0.789 -1.196
C -2.448 -0.841 -0.594
H 0.644 -3.180 -2.586
H 0.894 -2.971 -4.315
H 2.284 -3.069 -3.213
H 1.659 -0.810 -3.968
H 2.513 -1.424 -1.569
H 1.924 1.084 -3.096
H 3.466 0.454 -2.535
H 3.142 2.373 -1.178
H 1.416 2.128 -1.067
H 3.556 0.482 0.320
H 2.654 2.875 1.225
H 2.857 1.519 2.334
H 0.292 2.253 0.874
H -1.645 2.771 3.935
H -1.745 2.506 2.191
H -1.434 1.148 3.278
H 0.022 4.363 1.962
H 0.079 4.492 3.721
H 1.564 4.214 2.812
H 2.029 2.209 4.258
H 0.859 0.892 4.385
H 0.518 2.450 5.127
H -0.484 0.018 1.421
H 0.840 -0.223 2.544
H 1.977 -1.149 0.773
H 0.072 0.287 -1.101
H -1.312 -1.383 -2.332
H -2.179 -3.577 -0.390
H -1.435 -3.858 -1.946
H -3.935 -4.101 -2.061
H -3.365 -2.803 -3.101
H -5.326 -2.018 -1.823
H -4.557 -2.486 -0.314
H -3.701 -0.366 -2.114
H -2.051 0.173 -0.548
H -2.566 -1.193 0.436

Frequencies (harmonic, cm-1): 14, 31, 42, 52, 57, 82, 90, 118, 133, 134, 154, 186, 195, 213, 226, 229, 237, 254, 266, 273, 292, 302, 320, 320, 344, 361, 376, 382, 402, 427, 445, 455, 460, 479, 496, 513, 540, 556, 583, 672, 722, 766, 770, 778, 793, 812, 818, 847, 862, 868, 882, 888, 911, 927, 947, 949, 954, 958, 970, 976, 979, 990, 1012, 1019, 1032, 1040, 1049, 1058, 1059, 1066, 1087, 1099, 1114, 1120, 1128, 1137, 1147, 1153, 1165, 1174, 1186, 1192, 1197, 1211, 1224, 1244, 1250, 1252, 1266, 1279, 1283, 1290, 1300, 1304, 1305, 1317, 1331, 1334, 1345, 1349, 1351, 1352, 1362, 1365, 1373, 1382, 1392, 1396, 1398, 1399, 1400, 1402, 1404, 1420, 1429, 1467, 1482, 1486, 1487, 1489, 1489, 1492, 1492, 1493, 1493, 1500, 1502, 1505, 1508, 1509, 1513, 1514, 1525, 1530, 1748, 2952, 2982, 2983, 3012, 3016, 3021, 3021, 3023, 3024, 3026, 3026, 3031, 3033, 3039, 3040, 3044, 3048, 3065, 3072, 3077, 3084, 3085, 3087, 3088, 3091, 3091, 3093, 3094, 3098, 3103, 3106, 3108, 3115, 3135, 3503, 3534
Zero-point energy: 1425 kJ/mol
Entropy at 298.15 K (vibrations below 60 cm^-1 counted as 60): 670.7 J/(mol K)
Rotational constants (GHz): 0.340, 0.175, 0.132

CN[C@H]1CC[C@H]2C[C@H](C(C)(C)C)C[C@@H]2[C@H]1C(=O)[C@H]1CCCNC1, C20H36N2O:

59
C20H36N2O
C -3.403 -3.312 0.233
N -2.630 -2.086 0.315
C -1.447 -2.092 -0.533
C -1.836 -1.797 -1.987
C -2.396 -0.385 -2.165
C -1.388 0.623 -1.647
C -1.771 2.098 -1.620
C -0.827 2.741 -0.563
C 0.133 3.815 -1.114
C -0.687 5.002 -1.623
C 1.039 4.306 0.015
C 1.000 3.286 -2.256
C -0.128 1.547 0.135
C -1.019 0.356 -0.192
C -0.427 -1.034 -0.045
C 0.010 -1.368 1.364
O -0.625 -0.995 2.333
C 1.266 -2.195 1.515
C 2.486 -1.263 1.451
C 3.770 -2.060 1.652
C 3.699 -2.870 2.944
N 2.525 -3.731 3.033
C 1.290 -2.987 2.822
H -4.172 -3.302 1.002
H -2.794 -4.218 0.362
H -3.904 -3.383 -0.732
H -2.369 -1.907 1.276
H -0.953 -3.079 -0.507
H -2.560 -2.541 -2.322
H -0.947 -1.922 -2.612
H -3.325 -0.289 -1.600
H -2.626 -0.207 -3.217
H -0.464 0.520 -2.235
H -1.693 2.565 -2.601
H -2.812 2.194 -1.302
H -1.443 3.248 0.185
H -0.030 5.798 -1.976
H -1.338 4.716 -2.448
H -1.311 5.408 -0.825
H 1.682 5.113 -0.338
H 1.679 3.508 0.392
H 0.446 4.687 0.849
H 1.649 4.081 -2.628
H 1.641 2.465 -1.933
H 0.395 2.935 -3.092
H 0.000 1.707 1.204
H 0.865 1.377 -0.295
H -1.929 0.413 0.411
H 0.448 -1.118 -0.700
H 1.323 -2.888 0.666
H 2.389 -0.518 2.247
H 2.509 -0.721 0.503
H 3.914 -2.740 0.808
H 4.630 -1.388 1.678
H 3.666 -2.184 3.795
H 4.589 -3.487 3.063
H 2.598 -4.468 2.342
H 0.450 -3.682 2.860
H 1.162 -2.291 3.653

Frequencies (harmonic, cm-1): 12, 28, 38, 48, 54, 82, 90, 98, 135, 142, 176, 193, 202, 217, 240, 244, 251, 257, 270, 275, 291, 300, 311, 314, 342, 352, 375, 383, 388, 422, 440, 454, 478, 491, 515, 537, 548, 560, 625, 664, 717, 730, 773, 783, 798, 814, 842, 854, 864, 871, 875, 891, 915, 934, 938, 947, 948, 952, 959, 965, 972, 1001, 1009, 1023, 1029, 1034, 1047, 1054, 1064, 1081, 1094, 1109, 1117, 1125, 1129, 1133, 1144, 1149, 1157, 1168, 1174, 1188, 1194, 1198, 1234, 1241, 1246, 1252, 1262, 1273, 1284, 1291, 1297, 1307, 1312, 1320, 1325, 1334, 1340, 1345, 1348, 1359, 1367, 1369, 1375, 1381, 1382, 1389, 1394, 1400, 1402, 1409, 1412, 1426, 1430, 1461, 1480, 1482, 1485, 1488, 1489, 1490, 1490, 1491, 1497, 1499, 1501, 1503, 1505, 1513, 1515, 1517, 1524, 1536, 1745, 2899, 2956, 2960, 3002, 3013, 3017, 3018, 3021, 3022, 3023, 3025, 3026, 3028, 3031, 3035, 3045, 3049, 3053, 3069, 3072, 3076, 3080, 3085, 3092, 3093, 3093, 3096, 3099, 3100, 3101, 3105, 3108, 3110, 3126, 3503, 3535
Zero-point energy: 1424 kJ/mol
Entropy at 298.15 K (vibrations below 60 cm^-1 counted as 60): 668.9 J/(mol K)
Rotational constants (GHz): 0.322, 0.166, 0.123

CN[C@H]1CC[C@H]2C[C@H](C(C)(C)C)C[C@@H]2[C@@H]1C(=O)[C@@H]1CCCNC1, C20H36N2O:

59
C20H36N2O
C -1.987 -1.567 -3.684
N -2.301 -0.370 -2.921
C -1.125 0.405 -2.538
C -1.525 1.853 -2.250
C -2.412 2.004 -1.012
C -1.683 1.423 0.184
C -2.427 1.331 1.511
C -1.690 0.219 2.314
C -0.972 0.705 3.590
C -0.222 -0.471 4.218
C 0.016 1.835 3.302
C -2.014 1.199 4.594
C -0.760 -0.472 1.284
C -1.312 -0.034 -0.067
C -0.454 -0.260 -1.307
C 0.977 0.238 -1.205
O 1.265 1.328 -0.749
C 2.050 -0.704 -1.708
C 2.377 -1.712 -0.596
C 3.497 -2.646 -1.040
C 4.709 -1.842 -1.504
N 4.402 -0.860 -2.537
C 3.321 0.031 -2.132
H -1.515 -2.311 -3.044
H -2.908 -2.005 -4.064
H -1.315 -1.376 -4.532
H -2.908 0.223 -3.472
H -0.392 0.414 -3.364
H -2.022 2.254 -3.137
H -0.615 2.437 -2.103
H -3.357 1.472 -1.155
H -2.650 3.058 -0.858
H -0.756 1.984 0.335
H -3.462 1.033 1.327
H -2.458 2.283 2.039
H -2.429 -0.515 2.648
H 0.573 -0.833 3.567
H -0.903 -1.301 4.417
H 0.231 -0.172 5.165
H 0.784 1.536 2.588
H 0.517 2.131 4.224
H -0.487 2.715 2.902
H -2.576 2.048 4.205
H -1.532 1.515 5.521
H -2.724 0.406 4.836
H 0.265 -0.108 1.391
H -0.739 -1.555 1.411
H -2.251 -0.569 -0.252
H -0.398 -1.334 -1.507
H 1.647 -1.259 -2.564
H 2.698 -1.151 0.287
H 1.487 -2.277 -0.312
H 3.780 -3.313 -0.224
H 3.144 -3.274 -1.864
H 5.492 -2.503 -1.876
H 5.125 -1.298 -0.652
H 4.142 -1.341 -3.390
H 3.671 0.635 -1.293
H 3.106 0.719 -2.948

Frequencies (harmonic, cm-1): 5, 27, 36, 50, 63, 74, 94, 110, 131, 137, 158, 192, 202, 217, 238, 244, 251, 257, 265, 280, 292, 304, 304, 319, 349, 369, 378, 385, 398, 420, 440, 456, 467, 487, 504, 530, 545, 560, 632, 683, 718, 725, 772, 785, 786, 808, 830, 852, 870, 871, 883, 895, 906, 925, 932, 947, 948, 954, 958, 970, 977, 982, 1006, 1022, 1024, 1034, 1047, 1053, 1069, 1088, 1096, 1104, 1117, 1119, 1122, 1131, 1143, 1144, 1149, 1167, 1175, 1183, 1192, 1223, 1229, 1234, 1242, 1255, 1266, 1272, 1290, 1294, 1309, 1312, 1317, 1320, 1327, 1334, 1345, 1348, 1357, 1362, 1370, 1373, 1379, 1382, 1388, 1389, 1399, 1401, 1404, 1407, 1417, 1427, 1431, 1461, 1479, 1480, 1481, 1488, 1489, 1490, 1490, 1492, 1496, 1497, 1499, 1503, 1505, 1506, 1513, 1517, 1523, 1526, 1750, 2902, 2965, 2998, 3005, 3016, 3017, 3019, 3021, 3022, 3024, 3027, 3029, 3030, 3035, 3040, 3041, 3051, 3052, 3069, 3071, 3076, 3080, 3086, 3087, 3091, 3093, 3094, 3098, 3101, 3102, 3105, 3109, 3112, 3126, 3504, 3521
Zero-point energy: 1424 kJ/mol
Entropy at 298.15 K (vibrations below 60 cm^-1 counted as 60): 668.6 J/(mol K)
Rotational constants (GHz): 0.309, 0.182, 0.135

CN[C@H]1CC[C@H]2CC[C@H](NCc3cccc(OC)c3)[C@H]2N1, C17H27N3O:

48
C17H27N3O
C -2.423 -5.905 -0.261
N -2.386 -4.520 0.178
C -1.089 -3.885 0.046
C -0.593 -3.678 -1.379
C 0.757 -2.969 -1.368
C 0.726 -1.683 -0.549
C -0.023 -0.500 -1.197
C -0.794 0.195 -0.058
C -0.257 -0.424 1.236
N 0.984 0.206 1.677
C 0.838 1.573 2.159
C 1.077 2.622 1.096
C 2.004 2.408 0.073
C 2.232 3.403 -0.864
C 1.554 4.622 -0.806
C 0.633 4.830 0.216
O -0.092 5.971 0.376
C 0.139 7.008 -0.557
C 0.398 3.829 1.159
C 0.050 -1.861 0.815
N -1.209 -2.580 0.670
H -3.423 -6.302 -0.100
H -2.160 -6.058 -1.313
H -1.732 -6.489 0.347
H -3.063 -3.966 -0.333
H -0.369 -4.534 0.575
H -0.507 -4.637 -1.891
H -1.342 -3.081 -1.907
H 1.500 -3.648 -0.937
H 1.087 -2.754 -2.386
H 1.751 -1.370 -0.350
H 0.685 0.179 -1.673
H -0.710 -0.845 -1.971
H -1.855 -0.037 -0.128
H -0.686 1.278 -0.072
H -1.022 -0.398 2.028
H 1.385 -0.361 2.412
H -0.148 1.746 2.610
H 1.575 1.726 2.950
H 2.518 1.460 0.017
H 2.945 3.239 -1.660
H 1.747 5.377 -1.552
H 1.179 7.338 -0.529
H -0.509 7.827 -0.262
H -0.113 6.692 -1.571
H -0.335 4.015 1.934
H 0.729 -2.356 1.527
H -1.650 -2.705 1.573

Frequencies (harmonic, cm-1): 17, 20, 40, 60, 83, 94, 106, 112, 176, 192, 204, 213, 218, 221, 248, 283, 286, 300, 306, 327, 381, 399, 444, 449, 469, 481, 508, 548, 555, 578, 604, 632, 688, 705, 722, 743, 783, 789, 805, 810, 837, 843, 872, 883, 895, 897, 909, 938, 958, 966, 975, 989, 1007, 1012, 1032, 1044, 1053, 1081, 1092, 1098, 1108, 1114, 1140, 1151, 1163, 1172, 1178, 1183, 1188, 1191, 1198, 1216, 1217, 1222, 1248, 1264, 1284, 1288, 1292, 1303, 1316, 1324, 1335, 1345, 1348, 1348, 1360, 1366, 1375, 1383, 1390, 1405, 1415, 1457, 1467, 1475, 1480, 1482, 1485, 1490, 1491, 1499, 1499, 1504, 1506, 1509, 1519, 1528, 1530, 1635, 1661, 2906, 2927, 2946, 2969, 2991, 3016, 3020, 3029, 3053, 3054, 3066, 3066, 3076, 3080, 3086, 3088, 3097, 3122, 3130, 3156, 3179, 3182, 3206, 3222, 3512, 3515, 3534
Zero-point energy: 1126 kJ/mol
Entropy at 298.15 K (vibrations below 60 cm^-1 counted as 60): 604.1 J/(mol K)
Rotational constants (GHz): 0.871, 0.115, 0.114

CN[C@H]1CC[C@H]2CC[C@@H](NCc3cccc(OC)c3)[C@@H]2N1, C17H27N3O:

48
C17H27N3O
C -1.754 0.485 2.985
N -0.959 0.365 1.771
C -0.765 1.642 1.071
C 0.202 2.537 1.843
C 1.631 1.994 1.825
C 2.035 1.760 0.383
C 3.370 1.096 0.082
C 3.204 0.614 -1.375
C 1.682 0.594 -1.670
N 1.327 -0.667 -2.322
C 0.031 -0.696 -2.984
C -1.104 -1.110 -2.074
C -2.395 -0.659 -2.323
C -3.442 -1.049 -1.488
C -3.204 -1.872 -0.400
C -1.904 -2.316 -0.145
O -1.752 -3.079 0.970
C -0.424 -3.418 1.334
C -0.858 -1.948 -0.985
C 1.048 0.822 -0.297
N -0.274 1.431 -0.284
H -1.162 0.922 3.788
H -2.654 1.101 2.853
H -2.063 -0.509 3.305
H -1.447 -0.252 1.133
H -1.725 2.170 0.979
H 0.182 3.523 1.375
H -0.154 2.659 2.867
H 1.675 1.047 2.369
H 2.307 2.694 2.320
H 1.984 2.715 -0.156
H 3.514 0.246 0.752
H 4.220 1.765 0.209
H 3.714 1.279 -2.070
H 3.617 -0.385 -1.513
H 1.407 1.450 -2.303
H 2.042 -0.880 -3.003
H -0.223 0.273 -3.437
H 0.092 -1.420 -3.799
H -2.582 0.006 -3.156
H -4.445 -0.695 -1.679
H -3.998 -2.169 0.270
H 0.047 -4.040 0.571
H 0.174 -2.519 1.497
H -0.505 -3.978 2.259
H 0.159 -2.255 -0.801
H 1.071 -0.138 0.241
H -0.943 0.860 -0.787

Frequencies (harmonic, cm-1): 22, 33, 46, 60, 71, 79, 104, 129, 153, 188, 206, 215, 227, 258, 270, 288, 295, 312, 326, 360, 397, 428, 444, 459, 464, 497, 509, 524, 549, 562, 569, 616, 624, 686, 708, 723, 774, 794, 797, 807, 840, 867, 869, 887, 904, 920, 937, 954, 956, 980, 987, 988, 1002, 1012, 1042, 1044, 1075, 1078, 1094, 1106, 1119, 1124, 1138, 1144, 1148, 1164, 1175, 1178, 1185, 1194, 1196, 1206, 1224, 1227, 1240, 1261, 1275, 1285, 1303, 1306, 1314, 1320, 1326, 1341, 1345, 1353, 1356, 1369, 1376, 1387, 1399, 1417, 1425, 1456, 1467, 1474, 1481, 1484, 1487, 1493, 1494, 1506, 1506, 1508, 1511, 1516, 1520, 1527, 1537, 1641, 1649, 2948, 2950, 2960, 2968, 2968, 2998, 3023, 3030, 3041, 3047, 3053, 3055, 3074, 3078, 3091, 3095, 3096, 3108, 3121, 3158, 3175, 3193, 3208, 3223, 3504, 3508, 3541
Zero-point energy: 1127 kJ/mol
Entropy at 298.15 K (vibrations below 60 cm^-1 counted as 60): 600.3 J/(mol K)
Rotational constants (GHz): 0.404, 0.276, 0.219